**Electron affinities of radicals (calculated, gas phase, 298.15 K, machine-learned potential, ±2 kJ/mol)**

| radical | anion | electron affinity (kJ/mol) |
| --- | --- | --- |
| [NH]C(=O)C1CC(C(=O)O)CO1 | [NH-]C(=O)C1CC(C(=O)O)CO1 | 309.5 |
| NC(=O)[C]1CC(C(=O)O)CO1 | NC(=O)[C-]1CC(C(=O)O)CO1 | 161.0 |
| NC(=O)C1C[C](C(=O)O)CO1 | NC(=O)C1C[C-](C(=O)O)CO1 | 196.0 |
| NC(=O)C1CC(C([O])=O)CO1 | NC(=O)C1CC(C(=O)[O-])CO1 | 392.9 |
| [NH]C(=O)C1CC(Cc2ccccc2)CO1 | [NH-]C(=O)C1CC(Cc2ccccc2)CO1 | 301.8 |
| NC(=O)[C]1CC(Cc2ccccc2)CO1 | NC(=O)[C-]1CC(Cc2ccccc2)CO1 | 91.8 |
| [NH]C(=O)C1CC(Cl)CO1 | [NH-]C(=O)C1CC(Cl)CO1 | 319.1 |
| NC(=O)[C]1CC(Cl)CO1 | NC(=O)[C-]1CC(Cl)CO1 | 121.9 |
| [NH]C(=O)C1CC(F)CO1 | [NH-]C(=O)C1CC(F)CO1 | 314.3 |
| NC(=O)[C]1CC(F)CO1 | NC(=O)[C-]1CC(F)CO1 | 112.0 |